**Computed bonds broken and formed (gas phase, 298.15 K, bond dissociation enthalpies in kJ/mol, ±2 kJ/mol)**

CC(C)C=CCc1ccco1 + ClCl (chlorine) -> CC(C)C=CCc1cc(Cl)co1 + Cl (hydrogen chloride); broken C-H in CC(C)C=CCc1ccco1 501, Cl-Cl in ClCl (chlorine) 242; formed C-Cl in CC(C)C=CCc1cc(Cl)co1 422, H-Cl in Cl (hydrogen chloride) 431; ΔH 743 - 853 = -110 kJ/mol